Calculated conformers of CC(=O)O[C@@H](COC(F)(F)F)[C@H]1CO1 (gas phase, atoms numbered as in the SMILES, hydrogens last, from a machine-learned potential, ±0.4 kJ/mol)

conformer,shape,relative energy (kJ/mol)
1,C1-C2-O4-C5 -178°; C2-O4-C5-C6 153°; O4-C5-C6-O7 -68°; C5-C6-O7-C8 177°; C6-O7-C8-F9 60°,0.0
2,C1-C2-O4-C5 -180°; C2-O4-C5-C6 80°; O4-C5-C6-O7 61°; C5-C6-O7-C8 -177°; C6-O7-C8-F9 -59°,1.3
3,C1-C2-O4-C5 -178°; C2-O4-C5-C6 153°; O4-C5-C6-O7 -64°; C5-C6-O7-C8 -101°; C6-O7-C8-F9 177°,2.9
4,C1-C2-O4-C5 177°; C2-O4-C5-C6 84°; O4-C5-C6-O7 64°; C5-C6-O7-C8 -176°; C6-O7-C8-F9 -180°,4.1
5,C1-C2-O4-C5 -180°; C2-O4-C5-C6 78°; O4-C5-C6-O7 63°; C5-C6-O7-C8 -124°; C6-O7-C8-F9 179°,4.3